**Torsional energies (computed, gas phase, the rest relaxed at each angle, atoms numbered as in the SMILES, hydrogens last, ±0.4 kJ/mol)**

CC(=O)NC1=CCCS1(=O)=O

C1-C2-N4-C5 angle (degrees)	torsional energy (kJ/mol)
-150	6
-120	29
-90	53
-60	32
-30	20
0	16
30	20
60	32
90	53
120	29
150	6
180	0

CCCc1ccco1

C1-C2-C3-C4 angle (degrees)	torsional energy (kJ/mol)
-150	7
-120	14
-90	6
-60	0
-30	8
0	18
30	8
60	0
90	6
120	14
150	7
180	1

[SiH3]Cc1cccs1

Si1-C2-C3-C4 angle (degrees)	torsional energy (kJ/mol)
-150	5
-120	1
-90	0
-60	1
-30	2
0	3
30	2
60	1
90	0
120	1
150	5
180	9

C#CC(=O)[C@@H]1CO1

C2-C3-C5-C6 angle (degrees)	torsional energy (kJ/mol)
-150	7
-120	7
-90	13
-60	22
-30	19
0	8
30	0
60	2
90	11
120	16
150	14
180	10

C=C[C@@H]1C[C@@H]1Br

C1-C2-C3-C4 angle (degrees)	torsional energy (kJ/mol)
-150	0
-120	3
-90	10
-60	8
-30	5
0	6
30	10
60	18
90	17
120	12
150	12
180	5